## Calculated bond strengths (gas phase, 298.15 K, from a machine-learned potential, ±0.5 kcal/mol)

### CC1CCN(N)C(=O)C1

{"bond": "N-N", "radicals_formed": "CC1CC[N]C(=O)C1 + amino radical, [NH2]", "bond_dissociation_enthalpy_kcal_per_mol": 75.4}
{"bond": "N-H", "radicals_formed": "CC1CCN([NH])C(=O)C1 + hydrogen atom, [H]", "bond_dissociation_enthalpy_kcal_per_mol": 82.8}
{"bond": "C-C", "radicals_formed": "methyl radical, [CH3] + NN1CC[CH]CC1=O", "bond_dissociation_enthalpy_kcal_per_mol": 89.5}
{"bond": "C-H", "radicals_formed": "CC1C[CH]N(N)C(=O)C1 + hydrogen atom, [H]", "bond_dissociation_enthalpy_kcal_per_mol": 91.4}
{"bond": "C-H", "radicals_formed": "CC1[CH]C(=O)N(N)CC1 + hydrogen atom, [H]", "bond_dissociation_enthalpy_kcal_per_mol": 94.3}
{"bond": "C-H", "radicals_formed": "C[C]1CCN(N)C(=O)C1 + hydrogen atom, [H]", "bond_dissociation_enthalpy_kcal_per_mol": 97.4}
{"bond": "C-H", "radicals_formed": "CC1[CH]CN(N)C(=O)C1 + hydrogen atom, [H]", "bond_dissociation_enthalpy_kcal_per_mol": 100.0}
{"bond": "C-H", "radicals_formed": "[CH2]C1CCN(N)C(=O)C1 + hydrogen atom, [H]", "bond_dissociation_enthalpy_kcal_per_mol": 102.1}

### CC1CCN(S)C(=O)C1

{"bond": "N-S", "radicals_formed": "CC1CC[N]C(=O)C1 + sulfanyl radical, [SH]", "bond_dissociation_enthalpy_kcal_per_mol": 68.7}
{"bond": "S-H", "radicals_formed": "CC1CCN([S])C(=O)C1 + hydrogen atom, [H]", "bond_dissociation_enthalpy_kcal_per_mol": 75.7}
{"bond": "C-C", "radicals_formed": "methyl radical, [CH3] + O=C1C[CH]CCN1S", "bond_dissociation_enthalpy_kcal_per_mol": 89.6}
{"bond": "C-H", "radicals_formed": "CC1C[CH]N(S)C(=O)C1 + hydrogen atom, [H]", "bond_dissociation_enthalpy_kcal_per_mol": 91.9}
{"bond": "C-H", "radicals_formed": "CC1[CH]C(=O)N(S)CC1 + hydrogen atom, [H]", "bond_dissociation_enthalpy_kcal_per_mol": 93.8}
{"bond": "C-H", "radicals_formed": "C[C]1CCN(S)C(=O)C1 + hydrogen atom, [H]", "bond_dissociation_enthalpy_kcal_per_mol": 97.4}
{"bond": "C-H", "radicals_formed": "CC1[CH]CN(S)C(=O)C1 + hydrogen atom, [H]", "bond_dissociation_enthalpy_kcal_per_mol": 100.1}
{"bond": "C-H", "radicals_formed": "[CH2]C1CCN(S)C(=O)C1 + hydrogen atom, [H]", "bond_dissociation_enthalpy_kcal_per_mol": 102.1}

### CC1CCNC(=O)C1

{"bond": "C-C", "radicals_formed": "methyl radical, [CH3] + O=C1C[CH]CCN1", "bond_dissociation_enthalpy_kcal_per_mol": 89.3}
{"bond": "C-H", "radicals_formed": "CC1C[CH]NC(=O)C1 + hydrogen atom, [H]", "bond_dissociation_enthalpy_kcal_per_mol": 90.9}
{"bond": "C-H", "radicals_formed": "CC1[CH]C(=O)NCC1 + hydrogen atom, [H]", "bond_dissociation_enthalpy_kcal_per_mol": 94.3}
{"bond": "C-H", "radicals_formed": "C[C]1CCNC(=O)C1 + hydrogen atom, [H]", "bond_dissociation_enthalpy_kcal_per_mol": 97.2}
{"bond": "C-H", "radicals_formed": "CC1[CH]CNC(=O)C1 + hydrogen atom, [H]", "bond_dissociation_enthalpy_kcal_per_mol": 100.0}
{"bond": "C-H", "radicals_formed": "[CH2]C1CCNC(=O)C1 + hydrogen atom, [H]", "bond_dissociation_enthalpy_kcal_per_mol": 102.4}
{"bond": "N-H", "radicals_formed": "CC1CC[N]C(=O)C1 + hydrogen atom, [H]", "bond_dissociation_enthalpy_kcal_per_mol": 107.5}